## Enthalpies of isomers (calculated, isolated molecules, 298.15 K)

### C11H11NO2 (±1 kJ/mol)

isomer	ΔH relative to the lowest isomer listed (kJ/mol)
C=C/C=C(/OC)C(=O)c1ccncc1	0
C=C/C=C(\OC)C(=O)c1ccncc1	0

### C10H9NO (±2 kJ/mol)

isomer	ΔH relative to the lowest isomer listed (kJ/mol)
CC(=O)c1cccc2cc[nH]c12	0
C=Cc1cc2cccc(O)c2[nH]1	70
C=Cc1cccc2cc(O)[nH]c12	82

### C7H13NOSi (±0.8 kJ/mol)

isomer	ΔH relative to the lowest isomer listed (kJ/mol)
CC#CC/C(=N\C[SiH3])OC	0
CC#CC/C(=N/C[SiH3])OC	17

### C3H7NO3S (±0.8 kJ/mol)

isomer	ΔH relative to the lowest isomer listed (kJ/mol)
C[S@](=O)[C@@H](CO)N=O	0
C[S@](=O)[C@H](CO)N=O	2

### C17H30N4S2 (±1.4 kJ/mol)

isomer	ΔH relative to the lowest isomer listed (kJ/mol)
N#C[C@]1(CC[C@H]2CCCC[C@H]3CNCS[C@@H]23)C[C@@H](NN)CCS1	0
N#C[C@]1(CC[C@H]2CCCC[C@H]3CNCS[C@H]23)C[C@H](NN)CCS1	14

### C9H13N (±1.9 kJ/mol)

isomer	ΔH relative to the lowest isomer listed (kJ/mol)
C=CCC[C@H](C#N)CC=C	0
C=CC[C@H](C#N)C1CCC1	13
C=C[C@H](C#N)CC1CCC1	17
CC#CC[C@H](C#N)C(C)C	17
C=CCC[C@H](C#N)C1CC1	22
C=CC[C@H](C#N)CC1CC1	23
C#CCC[C@H](C#N)C(C)C	31
N#C[C@H](CC1CC1)C1CC1	48
C=CC/C(CC#CC)=N\C	133
C#CCC/C(CC=C)=N/C	146
C#CC/C(CC1CC1)=N/C	175
C#CCC[C@H](C#CC)CN	186